## Reaction enthalpies from bond strengths (computed, gas phase, 298.15 K, bond dissociation enthalpies in kJ/mol, ±2 kJ/mol)

CC(C)OS(C)(=O)=O + hydrogen peroxide (OO) -> CC(C)OS(=O)(=O)O + methanol (CO)
Broken: S-C in CC(C)OS(C)(=O)=O 325.5, O-O in hydrogen peroxide (OO) 209.5
Formed: S-O in CC(C)OS(=O)(=O)O 388.9, C-O in methanol (CO) 384.1
ΔH = 535.0 - 773.0 = -238.0 kJ/mol